Isomers (calculated, gas phase, 298.15 K):

C14H26N4OS (±1.3 kJ/mol)

isomer	ΔH relative to the lowest isomer listed (kJ/mol)
CCCN(C)[C@@H]1CCS[C@@H]1NOC[C@H](C)c1cc[nH]n1	0.0
CCCN(C)[C@@H]1CCS[C@@H]1NOC[C@@H](C)c1cc[nH]n1	0.1
CCCN(C)[C@@H]1CCS[C@H]1NOC[C@H](C)c1cc[nH]n1	4.0
CCCN(C)[C@@H]1CCS[C@H]1NOC[C@@H](C)c1cc[nH]n1	8.1

C7H11ClO (±0.8 kJ/mol)

isomer	ΔH relative to the lowest isomer listed (kJ/mol)
CO[C@@H]1CCC=C[C@H]1Cl	0.0
CO[C@@H]1CCC=C[C@@H]1Cl	1.0

C7H12O2 (±0.8 kJ/mol)

isomer	ΔH relative to the lowest isomer listed (kJ/mol)
C=C(C)[C@@H](O)/C=C/CO	0.0
C=C(C)[C@@H](O)/C=C\CO	3.5

C7H9BrO2 (±1.9 kJ/mol)

isomer	ΔH relative to the lowest isomer listed (kJ/mol)
O=C[C@@H]1CCC(=O)[C@@H](Br)C1	0.0
CC(=O)CCC(=O)/C=C/Br	44.5
CC(=O)CC(=O)/C=C/CBr	45.1
OC[C@@H](Br)Cc1ccco1	49.4
OCC[C@@H](Br)c1ccco1	59.1
O=C(O)C/C=C(\Br)C1CC1	59.9
C=C(C)COC(=O)/C=C/Br	77.5
C=C(C)C(=O)/C=C\[C@@H](O)Br	94.1
CCc1cc(Br)c(OC)o1	104.8
O=C(CBr)C(=O)CC1CC1	113.8
C#C[C@@H](Br)CCOC(C)=O	127.1
C#CCCC(=O)C[C@@H](O)Br	147.8

C2H4FNS (±0.6 kJ/mol)

isomer	ΔH relative to the lowest isomer listed (kJ/mol)
F[N@@]1C[C@@H]1S	0.0
F[N@@]1C[C@H]1S	11.7

C8H9BrO (±0.8 kJ/mol)

isomer	ΔH relative to the lowest isomer listed (kJ/mol)
C#C[C@@H](C=C)OC/C=C/Br	0.0
C#C[C@@H](C=C)OC/C=C\Br	0.0

C10H10ClNO2 (±3 kJ/mol)

isomer	ΔH relative to the lowest isomer listed (kJ/mol)
CC(=O)c1cccc(C(=O)NCCl)c1	0.0
CC(=O)CNC(=O)c1cccc(Cl)c1	2.5
NC(=O)[C@@H](O)/C=C/c1ccc(Cl)cc1	40.5
N#Cc1ccc(C[C@@H](O)[C@H](O)Cl)cc1	57.7
Nc1ccc(COC(=O)/C=C/Cl)cc1	74.2
NC(=O)/C=C/OCc1ccc(Cl)cc1	80.3
O=C(/C=C/CCl)OCc1ccncc1	106.2
COc1ccc(/C=N/C(=O)CCl)cc1	125.1

C5H7F3O2 (±1.9 kJ/mol)

isomer	ΔH relative to the lowest isomer listed (kJ/mol)
FC(F)(F)O[C@@H]1CCCO1	0.0
CC1(C(F)(F)F)OCCO1	29.8
CO[C@@H]1C[C@H]1OC(F)(F)F	140.3